**Computed conformers of O=S(=O)(Nc1cccnc1)[C@H]1CCCC[C@@H]2NCC[C@@H]12 (isolated molecules, atoms numbered as in the SMILES, hydrogens last, machine-learned potential, ±0.1 kcal/mol)**

| conformer | shape | relative energy (kcal/mol) |
| --- | --- | --- |
| 1 | O1-S2-N4-C5 -169°; S2-N4-C5-C6 -144°; O1-S2-C11-C12 167° | 0.00 |
| 2 | O1-S2-N4-C5 172°; S2-N4-C5-C6 55°; O1-S2-C11-C12 -42° | 0.11 |
| 3 | O1-S2-N4-C5 -57°; S2-N4-C5-C6 46°; O1-S2-C11-C12 161° | 0.19 |
| 4 | O1-S2-N4-C5 57°; S2-N4-C5-C6 -45°; O1-S2-C11-C12 45° | 0.44 |
| 5 | O1-S2-N4-C5 -62°; S2-N4-C5-C6 -124°; O1-S2-C11-C12 176° | 2.14 |